Proton affinities, computed (isolated molecules, 298.15 K, ±2 kJ/mol):

OCC(O)CBr

ion formed	atom	proton affinity (kJ/mol)
OCC([OH2+])CBr	O	805
OC(C[OH2+])CBr	O	789

OCC(O)CC1CC1

ion formed	atom	proton affinity (kJ/mol)
OC(C[OH2+])CC1CC1	O	835
OCC([OH2+])CC1CC1	O	833

OCCC(O)CO

ion formed	atom	proton affinity (kJ/mol)
OCCC(O)C[OH2+]	O	880
OCCC([OH2+])CO	O	880
OCC(O)CC[OH2+]	O	870

C=C(C)C(=O)C=CCO

ion formed	atom	proton affinity (kJ/mol)
C=C(C)C(=[OH+])C=CCO	O	901

C=CCC(=O)C=CCO

ion formed	atom	proton affinity (kJ/mol)
C=CCC(=[OH+])C=CCO	O	887

C=CCC(O)C=CC=O

ion formed	atom	proton affinity (kJ/mol)
C=CCC(O)C=CC=[OH+]	O	845

CC#CC(O)C=CC=O

ion formed	atom	proton affinity (kJ/mol)
CC#CC(O)C=CC=[OH+]	O	863

CC(=O)C(=O)C=CCO

ion formed	atom	proton affinity (kJ/mol)
CC(=O)C(=[OH+])C=CCO	O	852
CC(=[OH+])C(=O)C=CCO	O	829

CC(O)C=CC(=O)C#N

ion formed	atom	proton affinity (kJ/mol)
CC(O)C=CC(=[OH+])C#N	O	808
CC(O)C=CC(=O)C#[NH+]	N	767

CC(O)C=CC(=O)Cl

ion formed	atom	proton affinity (kJ/mol)
CC(O)C=CC(=[OH+])Cl	O	796

CN(C)C(=O)C=CCO

ion formed	atom	proton affinity (kJ/mol)
CN(C)C(=[OH+])C=CCO	O	932

COCC(=O)C=CCO

ion formed	atom	proton affinity (kJ/mol)
COCC(=[OH+])C=CCO	O	895